Electron affinities of radicals, computed (gas phase, 298.15 K, from a machine-learned potential, ±0.5 kcal/mol)

| radical | anion | electron affinity (kcal/mol) |
| --- | --- | --- |
| [O]C(CBr)CC(F)(F)F | [O-]C(CBr)CC(F)(F)F | 66.8 |